**Effects of one substituent (calculated, isolated molecules, 298.15 K, ±0.6 kcal/mol)**

Addition of hydrogen cyanide to the carbonyl group with C#N

| substituent | molecule | product | reaction enthalpy (kcal/mol) |
| --- | --- | --- | --- |
| aminomethyl | NCCC(CC=O)B(O)O | N#CC(O)CC(CCN)B(O)O | -12.4 |
| hydroxymethyl | O=CCC(CCO)B(O)O | N#CC(O)CC(CCO)B(O)O | -10.6 |
| 4-(trifluoromethyl)phenyl | O=CCC(Cc1ccc(C(F)(F)F)cc1)B(O)O | N#CC(O)CC(Cc1ccc(C(F)(F)F)cc1)B(O)O | -12.1 |
| H | CC(CC=O)B(O)O | CC(CC(O)C#N)B(O)O | -12.1 |
| carboxymethyl | O=CCC(CCC(=O)O)B(O)O | N#CC(O)CC(CCC(=O)O)B(O)O | -11.6 |
| vinyl | C=CCC(CC=O)B(O)O | C=CCC(CC(O)C#N)B(O)O | -11.6 |
| dimethylphosphino | CP(C)CC(CC=O)B(O)O | CP(C)CC(CC(O)C#N)B(O)O | -11.6 |
| acetoxy | CC(=O)OCC(CC=O)B(O)O | CC(=O)OCC(CC(O)C#N)B(O)O | -13.6 |

Bond dissociation enthalpy

| substituent | molecule | product | bond dissociation enthalpy (kcal/mol) |
| --- | --- | --- | --- |
| acetyl | CC(=O)C(NC(=O)c1ccccc1)C(F)(F)F | CC(=O)C(NC(=O)c1[c]cccc1)C(F)(F)F + [H] | 111.5 |
| methoxy | COC(NC(=O)c1ccccc1)C(F)(F)F | COC(NC(=O)c1[c]cccc1)C(F)(F)F + [H] | 110.6 |
| methylsulfonyl | CS(=O)(=O)C(NC(=O)c1ccccc1)C(F)(F)F | CS(=O)(=O)C(NC(=O)c1[c]cccc1)C(F)(F)F + [H] | 112.2 |
| dimethylamino | CN(C)C(NC(=O)c1ccccc1)C(F)(F)F | CN(C)C(NC(=O)c1[c]cccc1)C(F)(F)F + [H] | 110.7 |
| methoxycarbonyl | COC(=O)C(NC(=O)c1ccccc1)C(F)(F)F | COC(=O)C(NC(=O)c1[c]cccc1)C(F)(F)F + [H] | 111.3 |
| carbamoyl | NC(=O)C(NC(=O)c1ccccc1)C(F)(F)F | NC(=O)C(NC(=O)c1[c]cccc1)C(F)(F)F + [H] | 111.6 |
| fluoro | O=C(NC(F)C(F)(F)F)c1ccccc1 | O=C(NC(F)C(F)(F)F)c1[c]cccc1 + [H] | 110.8 |
| formyl | O=CC(NC(=O)c1ccccc1)C(F)(F)F | O=CC(NC(=O)c1[c]cccc1)C(F)(F)F + [H] | 111.4 |
| methylthio | CSC(NC(=O)c1ccccc1)C(F)(F)F | CSC(NC(=O)c1[c]cccc1)C(F)(F)F + [H] | 111.0 |
| mercapto | O=C(NC(S)C(F)(F)F)c1ccccc1 | O=C(NC(S)C(F)(F)F)c1[c]cccc1 + [H] | 111.4 |
| ethyl | CCC(NC(=O)c1ccccc1)C(F)(F)F | CCC(NC(=O)c1[c]cccc1)C(F)(F)F + [H] | 110.8 |
| cyclopropyl | O=C(NC(C1CC1)C(F)(F)F)c1ccccc1 | O=C(NC(C1CC1)C(F)(F)F)c1[c]cccc1 + [H] | 110.9 |
| hydroxy | O=C(NC(O)C(F)(F)F)c1ccccc1 | O=C(NC(O)C(F)(F)F)c1[c]cccc1 + [H] | 111.6 |
| amino | NC(NC(=O)c1ccccc1)C(F)(F)F | NC(NC(=O)c1[c]cccc1)C(F)(F)F + [H] | 111.1 |
| vinyl | C=CC(NC(=O)c1ccccc1)C(F)(F)F | C=CC(NC(=O)c1[c]cccc1)C(F)(F)F + [H] | 110.8 |
| cyano | N#CC(NC(=O)c1ccccc1)C(F)(F)F | N#CC(NC(=O)c1[c]cccc1)C(F)(F)F + [H] | 111.0 |
| bromo | O=C(NC(Br)C(F)(F)F)c1ccccc1 | O=C(NC(Br)C(F)(F)F)c1[c]cccc1 + [H] | 110.7 |
| nitro | O=C(NC([N+](=O)[O-])C(F)(F)F)c1ccccc1 | O=C(NC([N+](=O)[O-])C(F)(F)F)c1[c]cccc1 + [H] | 111.4 |
| carboxy | O=C(NC(C(=O)O)C(F)(F)F)c1ccccc1 | O=C(NC(C(=O)O)C(F)(F)F)c1[c]cccc1 + [H] | 111.4 |
| acetamido | CC(=O)NC(NC(=O)c1ccccc1)C(F)(F)F | CC(=O)NC(NC(=O)c1[c]cccc1)C(F)(F)F + [H] | 111.6 |
| isopropyl | CC(C)C(NC(=O)c1ccccc1)C(F)(F)F | CC(C)C(NC(=O)c1[c]cccc1)C(F)(F)F + [H] | 110.8 |
| tert-butyl | CC(C)(C)C(NC(=O)c1ccccc1)C(F)(F)F | CC(C)(C)C(NC(=O)c1[c]cccc1)C(F)(F)F + [H] | 110.8 |
| trifluoromethyl | O=C(NC(C(F)(F)F)C(F)(F)F)c1ccccc1 | O=C(NC(C(F)(F)F)C(F)(F)F)c1[c]cccc1 + [H] | 110.9 |
| H | O=C(NCC(F)(F)F)c1ccccc1 | O=C(NCC(F)(F)F)c1[c]cccc1 + [H] | 110.7 |
| ethynyl | C#CC(NC(=O)c1ccccc1)C(F)(F)F | C#CC(NC(=O)c1[c]cccc1)C(F)(F)F + [H] | 111.0 |
| chloro | O=C(NC(Cl)C(F)(F)F)c1ccccc1 | O=C(NC(Cl)C(F)(F)F)c1[c]cccc1 + [H] | 110.7 |
| hydroxymethyl | O=C(NC(CO)C(F)(F)F)c1ccccc1 | O=C(NC(CO)C(F)(F)F)c1[c]cccc1 + [H] | 111.1 |
| aminomethyl | NCC(NC(=O)c1ccccc1)C(F)(F)F | NCC(NC(=O)c1[c]cccc1)C(F)(F)F + [H] | 111.3 |
| acetoxy | CC(=O)OC(NC(=O)c1ccccc1)C(F)(F)F | CC(=O)OC(NC(=O)c1[c]cccc1)C(F)(F)F + [H] | 110.6 |
| methyl | CC(NC(=O)c1ccccc1)C(F)(F)F | CC(NC(=O)c1[c]cccc1)C(F)(F)F + [H] | 110.8 |

| substituent | molecule | product | bond dissociation enthalpy (kcal/mol) |
| --- | --- | --- | --- |
| bromo | C#CCNC(=O)NCBr | C#CCNC(=O)[N]CBr + [H] | 104.0 |
| methoxy | C#CCNC(=O)NCOC | C#CCNC(=O)[N]COC + [H] | 104.7 |
| cyclopropyl | C#CCNC(=O)NCC1CC1 | C#CCNC(=O)[N]CC1CC1 + [H] | 102.0 |
| mercapto | C#CCNC(=O)NCS | C#CCNC(=O)[N]CS + [H] | 101.8 |
| hydroxy | C#CCNC(=O)NCO | C#CCNC(=O)[N]CO + [H] | 104.5 |
| carbamoyl | C#CCNC(=O)NCC(N)=O | C#CCNC(=O)[N]CC(N)=O + [H] | 102.6 |
| nitro | C#CCNC(=O)NC[N+](=O)[O-] | C#CCNC(=O)[N]C[N+](=O)[O-] + [H] | 107.2 |
| methylsulfonyl | C#CCNC(=O)NCS(C)(=O)=O | C#CCNC(=O)[N]CS(C)(=O)=O + [H] | 105.8 |
| tert-butyl | C#CCNC(=O)NCC(C)(C)C | C#CCNC(=O)[N]CC(C)(C)C + [H] | 101.5 |
| aminomethyl | C#CCNC(=O)NCCN | C#CCNC(=O)[N]CCN + [H] | 103.9 |
| cyano | C#CCNC(=O)NCC#N | C#CCNC(=O)[N]CC#N + [H] | 102.5 |
| H | C#CCNC(=O)NC | C#CCNC(=O)[N]C + [H] | 101.3 |
| methylthio | C#CCNC(=O)NCSC | C#CCNC(=O)[N]CSC + [H] | 101.9 |
| acetyl | C#CCNC(=O)NCC(C)=O | C#CCNC(=O)[N]CC(C)=O + [H] | 104.6 |
| methyl | C#CCNC(=O)NCC | C#CCNC(=O)[N]CC + [H] | 102.0 |
| isopropyl | C#CCNC(=O)NCC(C)C | C#CCNC(=O)[N]CC(C)C + [H] | 101.9 |
| phenyl | C#CCNC(=O)NCc1ccccc1 | C#CCNC(=O)[N]Cc1ccccc1 + [H] | 102.2 |
| ethyl | C#CCNC(=O)NCCC | C#CCNC(=O)[N]CCC + [H] | 102.1 |
| ethynyl | C#CCNC(=O)NCC#C | C#CC[N]C(=O)NCC#C + [H] | 102.2 |
| trifluoromethyl | C#CCNC(=O)NCC(F)(F)F | C#CCNC(=O)[N]CC(F)(F)F + [H] | 102.9 |
| vinyl | C#CCNC(=O)NCC=C | C#CCNC(=O)[N]CC=C + [H] | 102.2 |
| dimethylamino | C#CCNC(=O)NCN(C)C | C#CCNC(=O)[N]CN(C)C + [H] | 104.9 |
| chloro | C#CCNC(=O)NCCl | C#CCNC(=O)[N]CCl + [H] | 105.2 |
| amino | C#CCNC(=O)NCN | C#CCNC(=O)[N]CN + [H] | 103.0 |
| carboxy | C#CCNC(=O)NCC(=O)O | C#CCNC(=O)[N]CC(=O)O + [H] | 103.5 |
| acetoxy | C#CCNC(=O)NCOC(C)=O | C#CCNC(=O)[N]COC(C)=O + [H] | 106.1 |
| methoxycarbonyl | C#CCNC(=O)NCC(=O)OC | C#CCNC(=O)[N]CC(=O)OC + [H] | 104.5 |
| fluoro | C#CCNC(=O)NCF | C#CCNC(=O)[N]CF + [H] | 104.8 |
| hydroxymethyl | C#CCNC(=O)NCCO | C#CCNC(=O)[N]CCO + [H] | 101.8 |
| formyl | C#CCNC(=O)NCC=O | C#CCNC(=O)[N]CC=O + [H] | 104.4 |
| acetamido | C#CCNC(=O)NCNC(C)=O | C#CCNC(=O)[N]CNC(C)=O + [H] | 106.6 |
| benzyl | C#CCNC(=O)NCCc1ccccc1 | C#CCNC(=O)[N]CCc1ccccc1 + [H] | 103.6 |